# Calculated conformers of O/N=C(/Cc1ccccc1)Cc1cccs1 (gas phase, atoms numbered as in the SMILES, hydrogens last, ±0.4 kJ/mol)

conformer,shape,ΔE (kJ/mol)
1,H17-O1-N2-C3 -180°; N2-C3-C4-C5 -121°; C3-C4-C5-C6 59°; N2-C3-C11-C12 88°; C3-C11-C12-C13 116°,0.0
2,H17-O1-N2-C3 -179°; N2-C3-C4-C5 119°; C3-C4-C5-C6 117°; N2-C3-C11-C12 117°; C3-C11-C12-C13 112°,1.2
3,H17-O1-N2-C3 178°; N2-C3-C4-C5 119°; C3-C4-C5-C6 113°; N2-C3-C11-C12 101°; C3-C11-C12-C13 -74°,2.1
4,H17-O1-N2-C3 179°; N2-C3-C4-C5 119°; C3-C4-C5-C6 -63°; N2-C3-C11-C12 106°; C3-C11-C12-C13 -65°,2.1
5,H17-O1-N2-C3 178°; N2-C3-C4-C5 117°; C3-C4-C5-C6 -69°; N2-C3-C11-C12 105°; C3-C11-C12-C13 -62°,2.1